Molecules relaxed and distorted, calculated positions (Å). Atoms in the order of the SMILES, hydrogens last

C=NC(=O)COc1ccccc1

Relaxed:
C1: at (-0.090, 0.976, -2.411)
N2: at (-0.349, 2.017, -1.735)
C3: at (0.453, 2.366, -0.642)
O4: at (1.550, 2.855, -0.752)
C5: at (-0.237, 2.228, 0.706)
O6: at (-1.112, 1.125, 0.778)
C7: at (-0.542, -0.114, 0.723)
C8: at (0.830, -0.349, 0.702)
C9: at (1.292, -1.665, 0.640)
C10: at (0.408, -2.732, 0.596)
C11: at (-0.964, -2.480, 0.618)
C12: at (-1.440, -1.182, 0.680)
H13: at (-0.701, 0.754, -3.277)
H14: at (0.718, 0.291, -2.157)
H15: at (0.530, 2.200, 1.481)
H16: at (-0.859, 3.110, 0.858)
H17: at (1.544, 0.459, 0.735)
H18: at (2.358, -1.844, 0.627)
H19: at (0.776, -3.745, 0.548)
H20: at (-1.665, -3.302, 0.584)
H21: at (-2.499, -0.968, 0.696)

1.105 eV higher:
C1: at (-0.103, 0.971, -2.387)
N2: at (-0.373, 2.030, -1.778)
C3: at (0.466, 2.329, -0.692)
O4: at (1.471, 2.886, -0.741)
C5: at (-0.268, 2.225, 0.659)
O6: at (-1.145, 1.123, 0.800)
C7: at (-0.532, -0.068, 0.727)
C8: at (0.856, -0.357, 0.696)
C9: at (1.279, -1.658, 0.693)
C10: at (0.373, -2.722, 0.610)
C11: at (-0.963, -2.428, 0.590)
C12: at (-1.438, -1.249, 0.694)
H13: at (-0.698, 0.731, -3.339)
H14: at (0.789, 0.309, -2.138)
H15: at (0.523, 2.184, 1.474)
H16: at (-0.821, 3.094, 0.782)
H17: at (1.546, 0.424, 0.740)
H18: at (2.339, -1.817, 0.578)
H19: at (0.770, -3.719, 0.579)
H20: at (-1.686, -3.237, 0.598)
H21: at (-2.475, -0.949, 0.704)

COc1cccs1

Relaxed:
C1: at (-1.887, 0.466, 1.280)
O2: at (-0.796, 1.264, 0.853)
C3: at (0.114, 0.603, 0.109)
C4: at (0.160, -0.701, -0.294)
C5: at (1.324, -0.961, -1.081)
C6: at (2.114, 0.133, -1.249)
S7: at (1.465, 1.517, -0.456)
H8: at (-2.535, 1.121, 1.851)
H9: at (-2.429, 0.066, 0.422)
H10: at (-1.541, -0.356, 1.908)
H11: at (-0.584, -1.440, -0.051)
H12: at (1.555, -1.927, -1.501)
H13: at (3.040, 0.213, -1.792)

0.522 eV higher:
C1: at (-1.853, 0.428, 1.260)
O2: at (-0.768, 1.299, 0.889)
C3: at (0.122, 0.571, 0.162)
C4: at (0.167, -0.741, -0.232)
C5: at (1.310, -0.927, -1.129)
C6: at (2.130, 0.098, -1.268)
S7: at (1.525, 1.502, -0.488)
H8: at (-2.595, 1.063, 1.865)
H9: at (-2.469, 0.066, 0.434)
H10: at (-1.622, -0.370, 1.984)
H11: at (-0.560, -1.467, 0.050)
H12: at (1.545, -1.870, -1.471)
H13: at (3.069, 0.200, -1.745)

CO/C=C\C=N\C(N)=O

Relaxed:
C1: at (-2.170, 1.318, 2.491)
O2: at (-1.268, 0.718, 1.571)
C3: at (-1.630, 0.828, 0.281)
C4: at (-0.868, 0.373, -0.727)
C5: at (0.413, -0.257, -0.519)
N6: at (1.102, -0.683, -1.515)
C7: at (2.352, -1.271, -1.137)
N8: at (2.993, -1.733, -2.234)
O9: at (2.794, -1.356, -0.009)
H10: at (-1.780, 1.113, 3.482)
H11: at (-3.165, 0.883, 2.393)
H12: at (-2.221, 2.396, 2.333)
H13: at (-2.587, 1.305, 0.095)
H14: at (-1.228, 0.485, -1.737)
H15: at (0.788, -0.363, 0.498)
H16: at (3.897, -2.152, -2.133)
H17: at (2.579, -1.603, -3.136)

0.695 eV higher:
C1: at (-2.165, 1.313, 2.452)
O2: at (-1.259, 0.701, 1.577)
C3: at (-1.659, 0.848, 0.246)
C4: at (-0.856, 0.384, -0.752)
C5: at (0.405, -0.254, -0.534)
N6: at (1.048, -0.627, -1.526)
C7: at (2.398, -1.286, -1.183)
N8: at (3.013, -1.717, -2.205)
O9: at (2.816, -1.327, 0.004)
H10: at (-1.804, 1.163, 3.502)
H11: at (-3.148, 0.834, 2.400)
H12: at (-2.197, 2.404, 2.347)
H13: at (-2.615, 1.312, 0.072)
H14: at (-1.262, 0.500, -1.717)
H15: at (0.828, -0.340, 0.488)
H16: at (3.906, -2.142, -2.144)
H17: at (2.548, -1.611, -3.147)

Nc1ccc(/C=C/C=O)cc1

1.527 eV higher:
N1: at (0.749, 1.606, -3.413)
C2: at (0.368, 1.093, -2.136)
C3: at (0.060, 1.963, -1.102)
C4: at (-0.224, 1.427, 0.140)
C5: at (-0.151, 0.036, 0.474)
C6: at (-0.341, -0.487, 1.772)
C7: at (-0.300, -1.768, 2.219)
C8: at (-0.577, -2.143, 3.592)
O9: at (-0.549, -3.187, 4.045)
C10: at (0.326, -0.806, -0.677)
C11: at (0.612, -0.247, -2.003)
H12: at (0.214, 2.550, -3.637)
H13: at (0.689, 0.963, -4.091)
H14: at (-0.075, 3.084, -1.209)
H15: at (-0.576, 2.029, 1.009)
H16: at (-0.669, 0.309, 2.510)
H17: at (0.014, -2.575, 1.517)
H18: at (-0.833, -1.182, 4.159)
H19: at (0.408, -1.907, -0.526)
H20: at (0.896, -0.930, -2.766)

Relaxed:
N1: at (0.708, 1.642, -3.388)
C2: at (0.406, 1.112, -2.141)
C3: at (0.007, 1.939, -1.090)
C4: at (-0.232, 1.406, 0.165)
C5: at (-0.087, 0.039, 0.420)
C6: at (-0.353, -0.468, 1.758)
C7: at (-0.276, -1.742, 2.185)
C8: at (-0.582, -2.058, 3.576)
O9: at (-0.539, -3.174, 4.052)
C10: at (0.315, -0.782, -0.642)
C11: at (0.558, -0.259, -1.897)
H12: at (0.265, 2.519, -3.601)
H13: at (0.656, 0.992, -4.154)
H14: at (-0.109, 3.002, -1.260)
H15: at (-0.542, 2.061, 0.969)
H16: at (-0.646, 0.281, 2.490)
H17: at (0.003, -2.568, 1.545)
H18: at (-0.863, -1.190, 4.200)
H19: at (0.439, -1.844, -0.485)
H20: at (0.871, -0.910, -2.702)